Acidities (computed, gas phase, 298.15 K, from a machine-learned potential, ±0.5 kcal/mol)

**CC(=O)c1cccc(C(=O)NCBr)c1**

ion formed	atom	deprotonation enthalpy (kcal/mol)
[CH2-]C(=O)c1cccc(C(=O)NCBr)c1	C	352.7

**CC(=O)NCOC(=O)CS**

ion formed	atom	deprotonation enthalpy (kcal/mol)
CC(=O)NCOC(=O)C[S-]	S	336.8
CC(=O)NCOC(=O)[CH-]S	C	350.2
CC(=O)[N-]COC(=O)CS	N	351.2
[CH2-]C(=O)NCOC(=O)CS	C	363.6

**CC(=O)OCNC(=O)OCF**

ion formed	atom	deprotonation enthalpy (kcal/mol)
CC(=O)OC[N-]C(=O)OCF	N	348.2
[CH2-]C(=O)OCNC(=O)OCF	C	359.2

**N#CCC1C(=O)OCC1c1ccc(F)cc1**

ion formed	atom	deprotonation enthalpy (kcal/mol)
N#CC[C-]1C(=O)OCC1c1ccc(F)cc1	C	348.2
N#C[CH-]C1C(=O)OCC1c1ccc(F)cc1	C	358.2

**CCc1cnc(S(C)(=O)=O)cn1**

ion formed	atom	deprotonation enthalpy (kcal/mol)
[CH2-]S(=O)(=O)c1cnc(CC)cn1	C	359.5